# Calculated electron affinities of radicals (isolated molecules, 298.15 K, ±2 kJ/mol)

radical	anion	electron affinity (kJ/mol)
[CH2]C(=O)OCCCCC=O	[CH2-]C(=O)OCCCCC=O	190
CC(=O)OCCC[CH]C=O	CC(=O)OCCC[CH-]C=O	195
N#Cc1ccc([N]C(=O)NC2CC2)cc1	N#Cc1ccc([N-]C(=O)NC2CC2)cc1	305
N#Cc1ccc(NC(=O)[N]C2CC2)cc1	N#Cc1ccc(NC(=O)[N-]C2CC2)cc1	287
COC(=O)[C]1CC(C(C)C)CO1	COC(=O)[C-]1CC(C(C)C)CO1	94
C=C(C)[C]1CC(=O)OC1=O	C=C(C)[C-]1CC(=O)OC1=O	244
C=C(C)C1[CH]C(=O)OC1=O	C=C(C)C1[CH-]C(=O)OC1=O	258